Heats of reaction (computed, gas phase, 298.15 K, machine-learned potential, ±2 kJ/mol)

| reaction | type | heat of reaction (kJ/mol) | ΔG (kJ/mol) |
| --- | --- | --- | --- |
| NCOCC(=O)O + O (water) = NCOCC=O + OO (hydrogen peroxide) | reverse of the oxidation of the C(=O)-H group with hydrogen peroxide | 369 | 361 |
| NC(Cl)OCC=O + Cl (hydrogen chloride) = NCOCC=O + ClCl (chlorine) | reverse of the chlorination of a saturated carbon | 143 | 136 |
| N#CC(O)COCN = NCOCC=O + C#N (hydrogen cyanide) | reverse of the addition of hydrogen cyanide to the carbonyl group | 69 | 14 |
| CN=CCOCN + O (water) = NCOCC=O + CN (methylamine) | reverse of the imine formation with methylamine | 22 | 16 |
| NCOCCC=O + [H][H] (hydrogen) = NCOCCCO | reverse of the loss of hydrogen from the alcohol | -74 | -35 |
| CCCO (1-propanol) + COCN = NCOCCCO + C (methane) | reverse of the exchange of groups with methane | -27 | -16 |
| C=CCOCN + O (water) = NCOCCCO | reverse of the loss of water | -43 | 6 |
| CCO (ethanol) + CCOCN = NCOCCCO + C (methane) | reverse of the exchange of groups with methane | -14 | -2 |
| NCOC(Cl)CO + Cl (hydrogen chloride) = NCOCCO + ClCl (chlorine) | reverse of the chlorination of a saturated carbon | 145 | 146 |
| C=COCN + O (water) = NCOCCO | reverse of the loss of water | -22 | 25 |
| CCOCN + CO (methanol) = NCOCCO + C (methane) | reverse of the exchange of groups with methane | -26 | -14 |
| CCO (ethanol) + COCN = NCOCCO + C (methane) | reverse of the exchange of groups with methane | -26 | -14 |